Computed positions (Å), relaxed positions (Å), forces (eV/Å, ±0.009) and work on the way back, half of force times distance (eV), distorted molecules. Atoms in the order of the SMILES, hydrogens last

CC#C/N=C/C=C\S

C1: at (-0.17, 2.32, 2.90); relaxed (-0.26, 2.33, 2.88); force (-5.55, 1.12, -1.87); work (0.27)
C2: at (-0.21, 1.41, 1.78); relaxed (-0.17, 1.37, 1.79); force (1.09, -3.47, -3.74); work (0.07)
C3: at (-0.07, 0.55, 0.85); relaxed (-0.09, 0.58, 0.88); force (-0.60, 3.75, 3.47); work (0.11)
N4: at (-0.06, -0.34, -0.13); relaxed (-0.03, -0.39, -0.06); force (-1.10, -1.89, 4.61); work (0.19)
C5: at (0.26, -0.09, -1.28); relaxed (0.22, -0.06, -1.28); force (0.23, 0.85, -6.44); work (0.01)
C6: at (0.19, -1.11, -2.48); relaxed (0.31, -1.01, -2.36); force (1.30, 1.18, 3.96); work (0.37)
C7: at (0.22, -2.48, -2.32); relaxed (0.16, -2.36, -2.30); force (-0.82, 5.13, 1.97); work (0.35)
S8: at (-0.10, -3.31, -0.90); relaxed (-0.19, -3.35, -0.93); force (0.16, -3.81, -0.58); work (0.08)
H9: at (0.32, 3.23, 2.72); relaxed (0.31, 3.23, 2.66); force (0.73, 0.85, -0.08); work (0.00)
H10: at (-1.38, 2.61, 3.10); relaxed (-1.30, 2.62, 3.05); force (3.06, -0.42, -0.54); work (0.13)
H11: at (0.04, 1.84, 3.76); relaxed (0.12, 1.90, 3.81); force (1.31, -1.38, 2.85); work (0.08)
H12: at (0.43, 0.99, -1.56); relaxed (0.37, 0.99, -1.54); force (0.23, -1.00, -0.14); work (-0.01)
H13: at (0.53, -0.60, -3.33); relaxed (0.53, -0.59, -3.33); force (-0.13, -0.11, -1.35); work (0.00)
H14: at (0.18, -2.90, -3.22); relaxed (0.26, -2.93, -3.21); force (0.24, -2.84, -3.10); work (0.04)
H15: at (-0.30, -2.42, -0.02); relaxed (-0.23, -2.33, -0.05); force (-0.17, 2.06, 0.97); work (0.07)

Sum of the work: 1.78 eV. Energy above the relaxed shape: 1.89 eV

O=C(O)[C@@H]1C(=O)N[C@H]1O

O1: at (-0.96, -1.85, 1.12); relaxed (-0.76, -1.79, 1.15); force (4.38, 5.11, 1.50); work (0.61)
C2: at (-0.19, -0.75, 1.51); relaxed (-0.25, -0.73, 1.40); force (-6.73, -9.22, -19.15); work (1.16)
O3: at (-0.13, -0.35, 2.53); relaxed (-0.10, -0.26, 2.65); force (0.27, 5.19, 20.40); work (1.46)
C4: at (0.28, 0.51, 0.31); relaxed (0.24, 0.24, 0.38); force (-2.55, -6.14, 2.64); work (0.97)
C5: at (-0.95, 1.06, -0.40); relaxed (-0.92, 0.99, -0.34); force (-1.09, 3.24, 6.34); work (0.06)
O6: at (-1.91, 1.68, 0.09); relaxed (-1.83, 1.68, 0.01); force (1.63, -1.33, -2.77); work (0.18)
N7: at (-0.45, 0.46, -1.47); relaxed (-0.52, 0.51, -1.56); force (-14.00, 9.44, -10.60); work (1.20)
C8: at (0.37, -0.24, -1.00); relaxed (0.54, -0.35, -1.02); force (16.04, -5.88, 6.49); work (1.62)
O9: at (1.94, 0.02, -1.36); relaxed (1.80, -0.14, -1.57); force (-2.84, -7.73, 0.97); work (0.72)
H10: at (-0.64, -0.89, 3.46); relaxed (-0.49, -0.92, 3.24); force (1.82, 1.51, -4.22); work (0.58)
H11: at (1.09, 0.85, 0.84); relaxed (1.01, 0.90, 0.77); force (1.86, 1.74, 0.39); work (-0.04)
H12: at (-1.01, 0.48, -2.31); relaxed (-1.02, 0.47, -2.43); force (0.52, -0.73, -0.49); work (0.03)
H13: at (0.41, -1.26, -1.08); relaxed (0.33, -1.41, -1.10); force (-0.27, -2.21, -0.01); work (0.18)
H14: at (2.11, 0.85, -1.55); relaxed (1.97, 0.81, -1.58); force (0.96, 7.02, -1.50); work (-0.19)

Sum of the work: 8.54 eV. Energy above the relaxed shape: 8.14 eV